## Calculated proton affinities (isolated molecules, 298.15 K, machine-learned potential, ±1.9 kJ/mol)

### CCC=NCN

ion formed    atom  proton affinity (kJ/mol)
CCC=[NH+]CN   N     956.8
CCC=NC[NH3+]  N     918.5

### C=CCCC(C)CO

ion formed        atom  proton affinity (kJ/mol)
C=CCCC(C)C[OH2+]  O     833.8

### C1NCC2OCOC2O1

ion formed          atom  proton affinity (kJ/mol)
C1[NH2+]CC2OCOC2O1  N     925.8
C1NCC2[OH+]COC2O1   O     802.4